Conformers, calculated (gas phase, atoms numbered as in the SMILES, hydrogens last, from a machine-learned potential, ±0.1 kcal/mol)

**C=CC(COc1ccccc1)(OC)OC**

| conformer | shape | energy above the lowest (kcal/mol) |
| --- | --- | --- |
| 1 | C1-C2-C3-C4 -116°; C2-C3-C4-O5 69°; C3-C4-O5-C6 177°; C4-O5-C6-C7 3°; C2-C3-O12-C13 -59° | 0.00 |
| 2 | C1-C2-C3-C4 -88°; C2-C3-C4-O5 -62°; C3-C4-O5-C6 -179°; C4-O5-C6-C7 -1°; C2-C3-O12-C13 171° | 0.42 |
| 3 | C1-C2-C3-C4 -120°; C2-C3-C4-O5 60°; C3-C4-O5-C6 95°; C4-O5-C6-C7 -125°; C2-C3-O12-C13 -59° | 1.95 |
| 4 | C1-C2-C3-C4 -112°; C2-C3-C4-O5 -169°; C3-C4-O5-C6 -179°; C4-O5-C6-C7 -179°; C2-C3-O12-C13 -180° | 2.02 |
| 5 | C1-C2-C3-C4 81°; C2-C3-C4-O5 -179°; C3-C4-O5-C6 -178°; C4-O5-C6-C7 179°; C2-C3-O12-C13 -65° | 2.48 |

**C=CC(Cc1ccc(C(F)(F)F)cc1)(OC)OC**

| conformer | shape | energy above the lowest (kcal/mol) |
| --- | --- | --- |
| 1 | C1-C2-C3-C4 -111°; C2-C3-C4-C5 -52°; C3-C4-C5-C6 -78°; C7-C8-C9-F10 -59°; C2-C3-O15-C16 -60° | 0.00 |
| 2 | C1-C2-C3-C4 85°; C2-C3-C4-C5 -60°; C3-C4-C5-C6 102°; C7-C8-C9-F10 155°; C2-C3-O15-C16 -63° | 0.81 |
| 3 | C1-C2-C3-C4 -119°; C2-C3-C4-C5 55°; C3-C4-C5-C6 48°; C7-C8-C9-F10 -37°; C2-C3-O15-C16 180° | 0.82 |
| 4 | C1-C2-C3-C4 116°; C2-C3-C4-C5 174°; C3-C4-C5-C6 -68°; C7-C8-C9-F10 -90°; C2-C3-O15-C16 -172° | 2.18 |